Computed isomers of C11H8ClNO (isolated molecules, 298.15 K, ±0.2 kcal/mol)

isomer: enthalpy above the lowest of these (kcal/mol)
N#Cc1ccc(/C=C/[C@H](Cl)C=O)cc1: 0.0
N#Cc1ccc(/C=C\[C@H](Cl)C=O)cc1: 1.0